Deprotonation enthalpies (computed, isolated molecules, 298.15 K, ±2 kJ/mol):

ON1CCN(C2CC2)CC1

ion formed	atom	deprotonation enthalpy (kJ/mol)
[O-]N1CCN(C2CC2)CC1	O	1563.6

NCC=CCP(=O)(O)O

ion formed	atom	deprotonation enthalpy (kJ/mol)
NCC=CCP(=O)([O-])O	O	1399.6

C#CCNC(=O)NCc1ccccc1

ion formed	atom	deprotonation enthalpy (kJ/mol)
C#CC[N-]C(=O)NCc1ccccc1	N	1471.4
C#CCNC(=O)[N-]Cc1ccccc1	N	1474.9
[C-]#CCNC(=O)NCc1ccccc1	C	1547.1

CCCC(=O)c1cccc(OC(C)=O)c1

ion formed	atom	deprotonation enthalpy (kJ/mol)
[CH2-]C(=O)Oc1cccc(C(=O)CCC)c1	C	1491.3
CC[CH-]C(=O)c1cccc(OC(C)=O)c1	C	1495.6

CCNc1ccccc1

ion formed	atom	deprotonation enthalpy (kJ/mol)
CC[N-]c1ccccc1	N	1523.8

CCCOC(=O)Cc1ccc(C)cc1

ion formed	atom	deprotonation enthalpy (kJ/mol)
CCCOC(=O)[CH-]c1ccc(C)cc1	C	1482.2

CC(C)(C)C(CC=O)CC(=O)O

ion formed	atom	deprotonation enthalpy (kJ/mol)
CC(C)(C)C([CH-]C=O)CC(=O)O	C	1409.1
CC(C)(C)C(CC=O)CC(=O)[O-]	O	1412.1
CC(C)(C)C([CH-]C(=O)O)CC=O	C	1490.4

O=CCC(COC(F)(F)F)c1ccccc1

ion formed	atom	deprotonation enthalpy (kJ/mol)
O=C[CH-]C(COC(F)(F)F)c1ccccc1	C	1463.0

CSc1ccc(S(C)(=O)=O)o1

ion formed	atom	deprotonation enthalpy (kJ/mol)
[CH2-]S(=O)(=O)c1ccc(SC)o1	C	1501.4